A molecule relaxed and distorted, calculated positions (Å). Atoms in the order of the SMILES, hydrogens last

# COCc1ccccc1

7.948 eV higher:
Positions:
C1 2.292 -1.498 -0.656
O2 1.037 -2.162 -0.187
C3 0.477 -1.457 0.748
C4 -0.317 -0.089 0.399
C5 -0.324 1.025 1.310
C6 -0.997 2.090 0.868
C7 -1.541 1.972 -0.275
C8 -1.663 0.789 -1.121
C9 -0.947 -0.446 -0.840
H10 2.096 -0.483 -0.854
H11 2.645 -1.760 -1.378
H12 2.894 -1.113 0.019
H13 1.070 -1.201 1.727
H14 -0.508 -2.433 1.088
H15 0.185 0.860 2.096
H16 -0.791 2.930 1.297
H17 -2.209 2.744 -0.619
H18 -2.348 0.851 -1.780
H19 -1.045 -1.226 -1.622

Relaxed:
Positions:
C1 2.211 -1.380 -0.618
O2 1.086 -2.137 -0.225
C3 0.375 -1.520 0.829
C4 -0.323 -0.250 0.408
C5 -0.244 0.902 1.183
C6 -0.901 2.066 0.792
C7 -1.634 2.085 -0.387
C8 -1.712 0.937 -1.171
C9 -1.063 -0.224 -0.774
H10 1.923 -0.391 -0.983
H11 2.700 -1.929 -1.418
H12 2.909 -1.260 0.216
H13 1.047 -1.309 1.669
H14 -0.355 -2.260 1.157
H15 0.338 0.892 2.096
H16 -0.830 2.957 1.401
H17 -2.138 2.989 -0.699
H18 -2.280 0.949 -2.092
H19 -1.110 -1.116 -1.384